Tautomers, computed (gas phase, 298.15 K, ±1.5 kJ/mol):

tautomer A: tautomer B, ΔH (A to B) (kJ/mol), ΔG (A to B) (kJ/mol)
COc1cc(S)n[nH]1: COc1cc(S)[nH]n1, -10, -9
COC1=NN=C(S)C1: COc1cc(S)[nH]n1, -49, -50
COC1=NNC(=S)C1: COc1cc(S)[nH]n1, -14, -16
COc1cc(=S)[nH][nH]1: COc1cc(S)[nH]n1, -43, -47
COc1ccn[nH]1: COc1cc[nH]n1, -11, -11
CP(C)c1cc[nH]n1: CP(C)c1ccn[nH]1, -5, -5